Car of single atoms of O, O26, calculated

Start (Å):
O (-4.12, -0.09, -0.09); O (-2.94, -0.07, -0.01); O (-1.76, 0.08, -0.03); O (-0.43, 0.04, 0.01); O (0.64, -0.12, -0.03); O (2.01, -0.02, 0.02); O (3.19, 0.05, 0.02); O (4.29, 0.19, -0.04); O (4.16, 1.46, 0.01); O (3.14, 1.67, -0.07); O (1.96, 1.90, -0.04); O (1.42, 2.80, -0.05); O (0.56, 3.42, -0.06); O (-0.74, 3.28, 0.09); O (-1.77, 3.10, -0.04); O (-2.39, 2.05, 0.01); O (-3.41, 1.74, -0.05); O (-4.25, 1.29, 0.07); O (-1.38, -1.16, 0.05); O (-3.69, -1.26, -0.06); O (-3.08, -2.30, 0.02); O (-1.83, -2.24, -0.03); O (3.72, -1.21, 0.13); O (1.39, -1.26, -0.09); O (1.99, -2.22, 0.00); O (3.12, -2.23, 0.03)

Relaxed: 2 O3 and 10 O2 (oxygen)
Energy released: 14103 kJ/mol, ±2%

Relaxed positions (Å):
O (-6.75, 0.61, -0.65); O (-3.67, -0.10, 0.57); O (-3.67, -0.24, -0.63); O (-1.09, 1.81, -0.15); O (-0.59, 0.72, -0.32); O (2.65, -0.89, -0.40); O (5.87, -1.44, -0.14); O (6.97, -0.88, -0.44); O (6.45, 2.29, 0.42); O (5.41, 1.68, 0.41); O (2.27, 2.10, 0.23); O (2.50, 3.33, 0.41); O (1.55, 4.13, 0.16); O (-1.47, 4.88, 0.34); O (-2.39, 5.66, 0.38); O (-4.13, 3.02, -0.26); O (-4.27, 2.78, -1.44); O (-6.65, 1.09, 0.45); O (-1.45, -2.46, 0.44); O (-5.84, -2.58, -0.11); O (-4.83, -3.16, 0.21); O (-1.42, -2.50, -0.77); O (5.54, -1.44, 1.09); O (1.61, -1.50, -0.30); O (3.28, -4.12, 0.61); O (3.92, -3.92, -0.40)

---

Fish of single atoms of O and Si, Si7O8

Start (Å):
O 4.62 0.04 0.04
Si 3.19 0.76 -0.04
O 1.84 1.49 -0.01
Si 0.27 2.29 0.07
O -1.02 1.51 0.13
Si -2.25 0.45 0.06
O -3.49 -0.74 -0.04
Si -4.60 -1.74 0.02
O -4.79 -0.06 -0.04
Si -4.79 1.67 -0.01
O -3.47 0.75 -0.03
Si -1.03 -1.42 -0.01
O 0.22 -2.07 -0.01
Si 1.76 -1.41 -0.00
O 3.17 -0.83 -0.01

Relaxed: Si7O8
Energy released: 3898 kJ/mol, ±2%

Relaxed positions (Å):
O (-0.42, 0.93, 1.96); Si (0.41, 0.51, 0.67); O (1.40, 1.68, 0.04); Si (1.12, 2.60, -1.31); O (-0.40, 2.05, -1.81); Si (-1.25, 1.03, -0.86); O (-2.41, -2.08, -0.55); Si (-3.13, -1.94, 1.01); O (-2.44, -0.60, 1.54); Si (-2.20, 1.10, 1.90); O (-2.37, 1.57, 0.12); Si (-1.36, -1.20, -1.36); O (0.08, -1.92, -1.45); Si (1.39, -2.16, -0.41); O (1.22, -0.91, 0.65)

---

Spiral of single atoms of O and P, P14O15

Start (Å):
O (-0.39, 0.97, -0.06); P (-1.61, -0.08, 0.10); O (-1.19, -1.62, 0.09); P (0.19, -2.41, 0.00); O (1.74, -2.15, -0.03); P (2.84, -1.00, 0.02); O (3.25, 0.72, -0.04); P (2.67, 2.22, -0.07); O (1.47, 3.47, -0.00); P (0.08, 3.93, -0.01); O (-1.64, 3.88, 0.00); P (-2.97, 3.12, -0.03); O (-3.95, 1.95, 0.04); P (-4.75, 0.32, -0.01); O (-4.69, -1.30, -0.08); P (-4.34, -2.83, 0.09); O (-3.17, -4.11, 0.01); P (-1.82, -4.93, -0.09); O (-0.32, -5.51, -0.01); P (1.43, -5.42, 0.01); O (2.91, -5.07, -0.01); P (4.25, -4.03, -0.03); O (5.36, -2.82, -0.02); P (6.01, -1.32, -0.05); O (6.28, 0.29, -0.02); P (6.19, 1.79, 0.04); O (5.68, 3.46, 0.07); P (4.67, 4.84, -0.06); O (3.46, 6.00, -0.07)

Relaxed: P12O12 and P2O3
Energy released: 32.9 eV, ±2%

Relaxed positions (Å):
O (-2.00, 1.40, -0.69); P (-2.07, -0.12, -0.22); O (-1.74, -1.12, -1.25); P (0.81, -3.29, -1.45); O (1.81, -1.94, -1.43); P (1.21, -0.44, -1.70); O (0.72, -0.01, -0.17); P (1.86, 0.98, 0.55); O (1.39, 2.40, -0.22); P (0.53, 3.56, 0.54); O (-0.74, 2.66, 1.09); P (-2.26, 2.58, 0.49); O (-2.93, 1.63, 1.60); P (-2.76, -0.07, 1.69); O (-2.50, -2.90, 1.12); P (-3.12, -3.37, -0.13); O (-2.36, -4.66, -0.72); P (-1.15, -5.73, -0.37); O (-0.21, -4.95, 0.68); P (0.67, -3.54, 0.59); O (3.21, -1.23, 1.29); P (4.27, -1.60, 0.34); O (4.21, -0.65, -0.95); P (3.21, 0.64, -1.26); O (5.97, 0.74, 0.84); P (6.88, 1.68, 0.19); O (6.06, 2.75, -0.70); P (4.56, 3.45, -0.68); O (4.08, 3.52, 0.69)

Heated to 2200 K, 1.5 ps at each temperature: P5O6, P3O3, 2 P2O3 and P2

---

Star of single atoms of Cl, Na and O, Na8Cl8O5

Start (Å):
Cl (0.01, 7.45, -0.01); Cl (-0.71, 5.44, -0.02); Na (-1.32, 3.40, -0.08); O (-2.00, 1.33, -0.05); Na (-2.65, -0.59, 0.09); Na (-3.35, -2.75, -0.00); O (-3.95, -4.73, -0.09); O (-1.88, -4.22, -0.05); Cl (-0.25, -3.05, -0.07); Cl (1.54, -1.69, 0.03); Cl (3.28, -0.48, 0.05); Na (4.96, 0.73, 0.02); Na (6.72, 2.07, 0.09); Cl (3.14, 2.39, 0.01); Cl (1.02, 2.26, -0.03); Na (-3.18, 2.38, -0.01); Cl (-5.37, 2.31, -0.04); Na (-5.02, 0.78, -0.03); Na (1.96, -4.33, -0.05); O (3.74, -5.43, 0.02); O (3.40, -2.78, -0.06)

Relaxed: Na8Cl8O5
Energy released: 38.2 eV, ±2%

Heated to 2200 K, 1.5 ps at each temperature: Na8Cl8O and 2 O2

---

Stick-man of single atoms of H, O and S, H12S3O4

Start (Å):
H 1.13 -0.01 -0.00
H 0.55 1.07 0.03
H -0.56 1.09 -0.01
H -1.18 -0.02 -0.08
H -0.66 -1.03 0.04
H 0.70 -1.13 -0.02
S 0.05 -2.46 -0.03
S 0.00 -3.76 -0.04
S -0.05 -4.96 0.11
O -2.74 0.01 -0.07
O -1.92 -0.76 -0.08
O 1.84 -1.14 0.02
O 2.82 -0.40 0.03
H -2.06 -8.18 -0.05
H -1.46 -7.19 -0.10
H -0.91 -6.27 0.06
H 0.92 -6.23 -0.01
H 1.48 -7.31 0.03
H 2.03 -8.14 -0.11

Relaxed: 2 HO2, HS2, H2S (hydrogen sulfide), 3 H2 (hydrogen) and H
Energy released: 1494 kcal/mol, ±2%

Heated to 2200 K, 1.5 ps at each temperature: H2O2, HS2, HO2, H2S and 3 H2 (hydrogen)

---

Table of single atoms of Ca and F, Ca11F10

Start (Å):
Ca (-2.43, -3.09, 0.07); F (-0.19, -3.13, -0.09); Ca (1.98, -3.11, 0.01); F (4.26, -3.15, -0.01); Ca (4.73, -1.41, 0.05); F (4.81, 0.97, -0.02); Ca (4.76, 3.06, -0.02); F (2.47, 3.27, 0.00); Ca (0.18, 3.12, 0.04); F (-2.01, 3.20, 0.03); Ca (-4.35, 3.18, 0.05); F (-4.81, 1.36, -0.03); Ca (-4.78, -0.90, -0.03); F (-4.74, -3.22, -2.40); Ca (-4.82, -3.06, -4.75); F (-4.66, 3.12, -2.35); Ca (-4.68, 3.16, -4.71); F (4.83, -3.17, -2.35); Ca (4.79, -3.23, -4.77); F (4.81, 3.25, -2.25); Ca (4.71, 3.19, -4.66)

Relaxed: Ca11F10
Energy released: 290 kcal/mol, ±2%